Conformers, calculated (isolated molecules, atoms numbered as in the SMILES, hydrogens last, from a machine-learned potential, ±0.1 kcal/mol)

**CC(=O)COC(=O)[C@@H](O)C(F)(F)F**

{"conformer": "1", "shape": "C1-C2-C4-O5 -176°; C2-C4-O5-C6 73°; C4-O5-C6-O7 5°; O5-C6-C8-O9 172°; C6-C8-O9-H20 11°; hydrogen bond O9-H···O7 2.05 Å", "relative_energy_kcal_per_mol": 0.00}
{"conformer": "2", "shape": "C1-C2-C4-O5 179°; C2-C4-O5-C6 -72°; C4-O5-C6-O7 -8°; O5-C6-C8-O9 162°; C6-C8-O9-H20 22°; hydrogen bond O9-H···O7 2.10 Å", "relative_energy_kcal_per_mol": 0.53}
{"conformer": "3", "shape": "C1-C2-C4-O5 16°; C2-C4-O5-C6 -165°; C4-O5-C6-O7 -3°; O5-C6-C8-O9 173°; C6-C8-O9-H20 13°; hydrogen bond O9-H···O7 2.05 Å", "relative_energy_kcal_per_mol": 1.19}
{"conformer": "4", "shape": "C1-C2-C4-O5 175°; C2-C4-O5-C6 -73°; C4-O5-C6-O7 -6°; O5-C6-C8-O9 -29°; C6-C8-O9-H20 34°", "relative_energy_kcal_per_mol": 2.41}

**COC[C@@H](NC(C)(C)C)C(=O)O**

{"conformer": "1", "shape": "C1-O2-C3-C4 178°; O2-C3-C4-N5 60°; C3-C4-N5-C6 -142°; C4-N5-C6-C7 64°; C3-C4-C10-O11 73°; hydrogen bond O12-H···N5 1.89 Å", "relative_energy_kcal_per_mol": 0.00}
{"conformer": "2", "shape": "C1-O2-C3-C4 176°; O2-C3-C4-N5 -68°; C3-C4-N5-C6 -150°; C4-N5-C6-C7 -50°; C3-C4-C10-O11 -113°", "relative_energy_kcal_per_mol": 2.90}
{"conformer": "3", "shape": "C1-O2-C3-C4 -72°; O2-C3-C4-N5 -172°; C3-C4-N5-C6 -158°; C4-N5-C6-C7 -171°; C3-C4-C10-O11 -81°", "relative_energy_kcal_per_mol": 3.15}
{"conformer": "4", "shape": "C1-O2-C3-C4 177°; O2-C3-C4-N5 -65°; C3-C4-N5-C6 -154°; C4-N5-C6-C7 -169°; C3-C4-C10-O11 74°", "relative_energy_kcal_per_mol": 4.08}
{"conformer": "5", "shape": "C1-O2-C3-C4 -172°; O2-C3-C4-N5 75°; C3-C4-N5-C6 -145°; C4-N5-C6-C7 -171°; C3-C4-C10-O11 -102°", "relative_energy_kcal_per_mol": 4.18}